Computed positions (bohr), displacements from the relaxed shape (bohr), forces (hartree/bohr, ±0.00018) and work on the way back, half of force times distance (hartree), distorted molecules. Atoms in the order of the SMILES, hydrogens last

# Cc1cccc(/C=C\c2ccc(Cl)cc2)c1

29
positions, displacements, forces, work
C 2.415 -1.493 -5.394 0.000 0.000 0.000 -0.0016 0.0019 0.0000 0.0000
C 3.354 -1.196 -2.731 0.000 0.000 0.000 -0.0096 0.0010 -0.0171 0.0000
C 5.399 -2.622 -1.863 0.000 0.000 0.000 -0.0501 0.0073 -0.0846 0.0000
C 5.957 -2.117 0.463 -0.320 0.220 -0.128 0.1797 -0.1232 0.0746 0.0471
C 5.114 -0.635 2.223 0.000 0.000 0.000 -0.0580 0.0668 0.0387 0.0000
C 3.038 0.774 1.415 0.000 0.000 0.000 -0.0112 0.0139 0.0087 0.0000
C 1.838 2.579 3.161 0.000 0.000 0.000 -0.0027 0.0009 -0.0014 0.0000
C -0.637 3.080 3.422 0.000 0.000 0.000 0.0006 -0.0001 0.0001 0.0000
C -2.771 1.793 2.182 0.000 0.000 0.000 0.0003 0.0005 0.0003 0.0000
C -4.858 3.200 1.388 0.000 0.000 0.000 -0.0005 -0.0001 -0.0002 0.0000
C -6.914 2.050 0.227 0.000 0.000 0.000 -0.0002 0.0000 -0.0001 0.0000
C -6.895 -0.550 -0.110 0.000 0.000 0.000 -0.0002 0.0002 -0.0001 0.0000
Cl -9.448 -2.011 -1.545 0.000 0.000 0.000 0.0001 0.0001 0.0001 0.0000
C -4.869 -2.005 0.710 0.000 0.000 0.000 0.0006 0.0000 0.0003 0.0000
C -2.823 -0.828 1.853 0.000 0.000 0.000 -0.0005 -0.0001 -0.0001 0.0000
C 2.205 0.492 -1.078 0.000 0.000 0.000 -0.0015 0.0009 -0.0009 0.0000
H 1.730 -3.407 -5.720 0.000 0.000 0.000 0.0000 -0.0005 0.0001 0.0000
H 3.919 -1.135 -6.755 0.000 0.000 0.000 0.0002 0.0001 0.0001 0.0000
H 0.872 -0.193 -5.784 0.000 0.000 0.000 -0.0003 0.0001 -0.0007 0.0000
H 6.317 -3.944 -3.127 0.000 0.000 0.000 0.0028 0.0007 0.0076 0.0000
H 7.875 -3.433 1.239 0.000 0.000 0.000 -0.0526 0.0360 -0.0213 0.0000
H 5.804 -0.409 4.135 0.000 0.000 0.000 0.0039 -0.0054 -0.0046 0.0000
H 3.129 3.633 4.355 0.000 0.000 0.000 0.0001 0.0000 -0.0001 0.0000
H -1.155 4.587 4.709 0.000 0.000 0.000 -0.0002 0.0001 0.0003 0.0000
H -4.869 5.226 1.664 0.000 0.000 0.000 0.0001 -0.0001 0.0000 0.0000
H -8.516 3.146 -0.404 0.000 0.000 0.000 0.0001 0.0000 0.0001 0.0000
H -4.906 -4.030 0.465 0.000 0.000 0.000 -0.0001 -0.0001 0.0000 0.0000
H -1.250 -1.954 2.505 0.000 0.000 0.000 0.0000 -0.0002 0.0000 0.0000
H 0.631 1.622 -1.735 0.000 0.000 0.000 0.0006 -0.0005 0.0002 0.0000

Sum of the work: 0.0471 hartree. Energy above the relaxed shape: 0.0518 hartree

# CC(C)[C@@H]1C[C@@H]1/C=C/B(O)O

26
positions, displacements, forces, work
C 0.280 4.244 -1.033 0.028 0.106 0.050 -0.0500 -0.0484 0.0087 0.0030
C 0.957 2.932 1.470 -0.028 0.034 0.059 0.0527 0.0280 -0.0196 0.0008
C 1.981 5.032 3.388 0.031 0.183 0.091 0.0300 -0.0862 -0.0183 0.0083
C -1.201 1.671 2.543 0.030 0.185 0.022 -0.0417 -0.0607 0.0215 0.0060
C -0.805 -0.795 4.146 0.036 -0.004 0.008 0.0001 0.0245 0.0153 0.0000
C -1.965 -1.027 1.633 0.070 0.059 0.084 -0.0134 -0.0075 -0.0490 0.0027
C -0.652 -2.411 -0.621 -0.024 -0.050 -0.146 0.1391 0.1853 0.2340 0.0234
C -1.565 -3.683 -2.185 0.116 0.059 0.138 -0.1180 -0.1707 -0.2297 0.0277
B -0.109 -4.972 -4.515 -0.013 0.066 -0.109 -0.0336 -0.0017 0.0307 0.0015
O -1.306 -6.511 -6.222 0.046 -0.096 -0.017 -0.0464 0.0359 0.0595 0.0033
O 2.352 -4.593 -4.379 -0.129 0.162 -0.004 0.0796 -0.0348 -0.0544 0.0078
H 1.762 5.240 -1.750 -0.084 0.082 0.151 0.0443 0.0246 -0.0235 0.0026
H -0.438 2.784 -2.409 -0.045 0.049 0.035 0.0121 0.0145 0.0103 -0.0003
H -1.280 5.542 -0.824 -0.002 0.051 -0.038 -0.0064 0.0062 0.0062 0.0000
H 2.512 1.497 0.912 0.005 -0.052 -0.137 -0.0224 0.0217 0.0175 0.0018
H 2.377 4.048 5.186 -0.111 0.087 0.111 0.0036 0.0101 -0.0073 0.0002
H 0.480 6.176 3.607 -0.006 -0.068 -0.094 -0.0471 0.0494 0.0112 0.0021
H 3.611 5.925 2.580 0.023 0.074 0.029 0.0073 0.0080 0.0017 -0.0004
H -2.953 2.731 3.066 -0.158 0.030 0.015 0.0231 -0.0032 -0.0048 0.0019
H 1.185 -1.360 4.361 0.111 0.115 0.029 -0.0127 0.0013 -0.0012 0.0006
H -2.000 -0.966 5.847 0.031 0.113 0.078 0.0101 -0.0033 -0.0118 0.0005
H -4.036 -1.263 1.409 0.014 0.164 -0.115 0.0139 -0.0007 0.0112 0.0006
H 1.457 -2.086 -0.572 0.041 0.084 -0.122 -0.0209 -0.0042 -0.0029 0.0004
H -3.546 -4.073 -2.347 0.176 -0.128 -0.003 -0.0159 0.0028 0.0089 0.0016
H -0.307 -7.112 -7.449 -0.006 0.064 0.017 0.0449 -0.0289 -0.0572 0.0015
H 3.390 -5.664 -5.683 0.030 -0.066 0.029 -0.0325 0.0379 0.0429 0.0011

Sum of the work: 0.0989 hartree. Energy above the relaxed shape: 0.0926 hartree

# CC/C(O)=C\C(=O)CSC

22
positions, displacements, forces, work
C 0.503 -4.891 -1.621 0.041 0.019 -0.013 -0.0459 0.0269 -0.0111 0.0006
C 0.350 -4.298 1.183 -0.023 0.040 -0.040 0.0351 -0.0198 0.0141 0.0011
C 2.060 -2.116 1.897 0.069 0.001 0.046 -0.0296 0.0118 -0.0038 0.0011
O 4.467 -2.851 2.439 0.080 -0.017 0.049 -0.0247 -0.0092 -0.0065 0.0011
C 1.297 0.377 1.935 -0.003 0.039 0.063 0.0158 -0.0151 -0.0019 0.0004
C -1.305 1.344 1.264 -0.072 0.084 -0.011 0.0638 -0.0393 0.0204 0.0041
O -2.904 -0.079 0.487 0.039 -0.040 0.061 -0.0237 0.0076 -0.0088 0.0009
C -1.492 4.067 1.696 0.166 0.003 0.022 -0.0953 0.0175 -0.0627 0.0086
S 0.068 5.854 -0.787 0.059 -0.019 -0.091 0.0087 0.0106 0.0247 0.0010
C -1.663 4.812 -3.381 -0.093 0.100 0.098 0.1760 -0.0846 -0.0469 0.0147
H -0.673 -6.557 -2.024 -0.036 0.040 0.003 0.0056 0.0052 -0.0008 0.0000
H -0.374 -3.212 -2.699 -0.039 0.128 -0.030 0.0158 -0.0269 0.0134 0.0022
H 2.373 -5.208 -2.239 -0.025 0.018 -0.005 0.0203 -0.0030 -0.0068 0.0003
H -1.534 -4.047 1.780 0.027 -0.096 -0.004 -0.0204 0.0136 0.0017 0.0009
H 0.950 -5.989 2.276 -0.144 -0.047 -0.020 0.0053 0.0097 -0.0063 0.0005
H 5.358 -1.323 2.593 -0.046 0.032 -0.084 0.0204 0.0177 0.0050 0.0004
H 2.770 1.781 2.415 0.069 0.027 0.064 -0.0112 -0.0058 -0.0023 0.0005
H -0.859 4.719 3.383 0.039 0.033 -0.101 0.0244 0.0140 0.0513 0.0019
H -3.695 4.491 1.590 -0.021 0.034 0.005 0.0440 -0.0027 0.0029 0.0005
H -3.400 5.148 -3.359 0.182 0.028 0.030 -0.1508 0.0251 0.0057 0.0133
H -1.109 2.616 -3.692 0.176 -0.074 0.016 -0.0249 0.0485 0.0063 0.0039
H -0.750 5.696 -5.063 -0.007 -0.006 0.015 -0.0089 -0.0018 0.0124 -0.0001

Sum of the work: 0.0578 hartree. Energy above the relaxed shape: 0.0560 hartree

# O=C(O)c1cnn[nH]1

11
positions, displacements, forces, work
O 4.093 -0.272 -1.061 -0.041 0.052 -0.053 0.0757 0.0433 -0.0078 0.0002
C 2.210 -0.851 -0.202 0.099 0.412 0.337 -0.1472 -0.1212 -0.0248 0.0364
O 1.354 -3.764 -0.453 -0.322 -0.008 0.030 0.0942 0.0254 0.0079 0.0151
C -0.421 0.404 0.075 -0.266 0.199 0.034 0.2341 -0.1021 -0.0285 0.0418
C -2.593 -0.142 0.871 0.030 0.208 0.249 -0.0675 -0.2896 0.0075 0.0302
N -3.901 1.645 1.053 -0.011 -0.203 0.075 -0.1381 0.2398 0.0306 0.0224
N -2.455 3.904 0.628 -0.130 0.169 -0.017 -0.0092 -0.0784 -0.0030 0.0060
N -0.252 2.705 -0.008 -0.171 -0.052 -0.091 0.0037 0.2296 0.0070 0.0066
H 3.168 -4.671 -0.791 -0.092 -0.100 0.090 -0.0703 0.0334 0.0118 -0.0021
H -3.596 -2.215 0.851 -0.070 -0.055 0.055 0.0346 0.0530 0.0081 0.0024
H 1.209 4.036 -0.062 -0.211 0.161 0.192 -0.0100 -0.0332 -0.0089 0.0025

Sum of the work: 0.1616 hartree. Energy above the relaxed shape: 0.1677 hartree

# CC#C[C@@H](N)C(=O)NCCF

22
positions, displacements, forces, work
C 1.936 -0.129 6.710 0.000 0.000 0.000 -0.0002 -0.0001 -0.0002 0.0000
C 1.908 -1.049 4.110 0.000 0.000 0.000 -0.0003 0.0004 -0.0003 0.0000
C 1.924 -1.849 1.974 0.000 0.000 0.000 -0.0022 0.0018 -0.0011 0.0000
C 1.879 -2.784 -0.627 0.000 0.000 0.000 -0.0063 -0.0061 -0.0144 0.0000
N 1.688 -5.530 -0.690 0.000 0.000 0.000 0.0009 -0.0007 0.0015 0.0000
C -0.162 -1.508 -2.271 0.000 0.000 0.000 -0.0411 -0.0367 -0.1000 0.0000
O -1.014 -2.804 -4.834 -0.197 -0.299 -0.591 0.0458 0.0736 0.1403 0.0570
N -1.041 0.740 -1.452 0.000 0.000 0.000 0.0026 -0.0329 -0.0251 0.0000
C -2.873 2.186 -2.865 0.000 0.000 0.000 -0.0050 0.0030 -0.0044 0.0000
C -1.962 4.843 -3.307 0.000 0.000 0.000 0.0009 0.0005 0.0009 0.0000
F -1.628 6.029 -0.982 0.000 0.000 0.000 0.0003 -0.0001 0.0004 0.0000
H 0.146 0.759 7.194 0.000 0.000 0.000 0.0001 -0.0002 -0.0001 0.0000
H 2.256 -1.689 8.010 0.000 0.000 0.000 0.0000 -0.0001 0.0002 0.0000
H 3.436 1.251 6.974 0.000 0.000 0.000 0.0003 0.0002 0.0000 0.0000
H 3.665 -2.266 -1.532 0.000 0.000 0.000 -0.0003 0.0001 -0.0004 0.0000
H 0.214 -6.076 0.401 0.000 0.000 0.000 -0.0001 0.0004 -0.0002 0.0000
H 1.243 -6.025 -2.488 0.000 0.000 0.000 -0.0006 0.0011 -0.0010 0.0000
H -0.494 1.347 0.266 0.000 0.000 0.000 0.0027 -0.0008 0.0030 0.0000
H -4.678 2.236 -1.867 0.000 0.000 0.000 0.0014 -0.0007 0.0011 0.0000
H -3.151 1.228 -4.664 0.000 0.000 0.000 0.0009 -0.0017 0.0002 0.0000
H -3.344 5.932 -4.374 0.000 0.000 0.000 0.0002 -0.0009 0.0000 0.0000
H -0.147 4.860 -4.274 0.000 0.000 0.000 0.0000 0.0001 -0.0003 0.0000

Sum of the work: 0.0570 hartree. Energy above the relaxed shape: 0.0859 hartree